**Bond lengths and angles, calculated (isolated molecules, atoms numbered as in the SMILES, hydrogens last)**

C[S@@](=O)COCOCc1ccncc1:

bond: length (Å)
C1-S2: 1.793
S2=O3: 1.488
S2-C4: 1.831
C4-O5: 1.392
O5-C6: 1.432
C6-O7: 1.376
O7-C8: 1.423
C8-C9: 1.504
C9:C10: 1.389
C10:C11: 1.390
C11:N12: 1.336
N12:C13: 1.336
C13:C14: 1.388
C14:C9: 1.391

angle: value (degrees)
C1-S2-O3: 107.2
C1-S2-C4: 95.6
O3-S2-C4: 105.9
S2-C4-O5: 111.8
C4-O5-C6: 113.8
O5-C6-O7: 110.0
C6-O7-C8: 114.3
O7-C8-C9: 113.6
C8-C9-C10: 122.4
C8-C9-C14: 119.9
C10-C9-C14: 117.7
C9-C10-C11: 118.8
C10-C11-N12: 124.1
C11-N12-C13: 116.5

CCc1ccc2c(SC)cccc2c1:

bond: length (Å)
C1-C2: 1.528
C2-C3: 1.503
C3:C4: 1.417
C4:C5: 1.370
C5:C6: 1.417
C6:C7: 1.428
C7-S8: 1.772
S8-C9: 1.808
C7:C10: 1.376
C10:C11: 1.411
C11:C12: 1.370
C12:C13: 1.416
C13:C14: 1.417
C14:C3: 1.372
C13:C6: 1.420

angle: value (degrees)
C1-C2-C3: 112.0
C2-C3-C4: 119.7
C2-C3-C14: 121.9
C4-C3-C14: 118.4
C3-C4-C5: 121.5
C4-C5-C6: 120.8
C5-C6-C7: 123.0
C5-C6-C13: 118.3
C7-C6-C13: 118.7
C6-C7-S8: 121.3
C6-C7-C10: 120.0
S8-C7-C10: 118.7
C7-S8-C9: 99.7
C7-C10-C11: 120.9

COCC1=C[C@@H]1C(=O)O:

bond: length (Å)
C1-O2: 1.419
O2-C3: 1.403
C3-C4: 1.485
C4=C5: 1.288
C5-C6: 1.509
C6-C7: 1.486
C7=O8: 1.206
C7-O9: 1.349
C6-C4: 1.510

angle: value (degrees)
C1-O2-C3: 112.1
O2-C3-C4: 112.9
C3-C4-C5: 153.8
C3-C4-C6: 141.4
C5-C4-C6: 64.7
C4-C5-C6: 64.8
C5-C6-C7: 118.0
C5-C6-C4: 50.5
C7-C6-C4: 118.0
C6-C7-O8: 125.9
C6-C7-O9: 111.6
O8-C7-O9: 122.5